**Deprotonation enthalpies, calculated (gas phase, 298.15 K, from a machine-learned potential, ±0.019 eV)**

CC(S)C[N+](=O)[O-]

{"ion_formed": "CC([S-])C[N+](=O)[O-]", "atom": "S", "deprotonation_enthalpy_ev": 14.675}
{"ion_formed": "CC(S)[CH-][N+](=O)[O-]", "atom": "C", "deprotonation_enthalpy_ev": 15.078}

NC=CC=CCF

{"ion_formed": "[NH-]C=CC=CCF", "atom": "N", "deprotonation_enthalpy_ev": 15.356}